Conformers (computed, gas phase, atoms numbered as in the SMILES, hydrogens last, from a machine-learned potential, ±0.4 kJ/mol)

C=C(C)C[C@H](F)C(=O)O:

conformer	shape	energy above the lowest (kJ/mol)
1	C1-C2-C4-C5 114°; C2-C4-C5-F6 72°; C4-C5-C7-O8 109°; C5-C7-O9-H18 177°	0.0
2	C1-C2-C4-C5 -87°; C2-C4-C5-F6 64°; C4-C5-C7-O8 -70°; C5-C7-O9-H18 2°	2.2
3	C1-C2-C4-C5 119°; C2-C4-C5-F6 -61°; C4-C5-C7-O8 -70°; C5-C7-O9-H18 -178°	2.8
4	C1-C2-C4-C5 4°; C2-C4-C5-F6 -69°; C4-C5-C7-O8 -58°; C5-C7-O9-H18 0°	2.9
5	C1-C2-C4-C5 -108°; C2-C4-C5-F6 -69°; C4-C5-C7-O8 102°; C5-C7-O9-H18 178°	3.6

C=C(C)C[C@H](OC(F)(F)F)C(=O)O:

conformer	shape	energy above the lowest (kJ/mol)
1	C1-C2-C4-C5 -119°; C2-C4-C5-O6 175°; C4-C5-O6-C7 159°; C5-O6-C7-F8 176°; C4-C5-C11-O12 -100°	0.0
2	C1-C2-C4-C5 115°; C2-C4-C5-O6 -64°; C4-C5-O6-C7 147°; C5-O6-C7-F8 175°; C4-C5-C11-O12 102°	0.1
3	C1-C2-C4-C5 114°; C2-C4-C5-O6 72°; C4-C5-O6-C7 147°; C5-O6-C7-F8 174°; C4-C5-C11-O12 107°	0.4
4	C1-C2-C4-C5 -107°; C2-C4-C5-O6 -75°; C4-C5-O6-C7 150°; C5-O6-C7-F8 172°; C4-C5-C11-O12 99°	3.2
5	C1-C2-C4-C5 -109°; C2-C4-C5-O6 -75°; C4-C5-O6-C7 154°; C5-O6-C7-F8 -68°; C4-C5-C11-O12 -85°	3.5